# Bond dissociation enthalpies of N=CC=CBr, computed (gas phase, 298.15 K, ±0.017 eV)

| bond | radicals formed | bond dissociation enthalpy (eV) |
| --- | --- | --- |
| C-C | [CH]=N + [CH]=CBr | 4.411 |
| C-Br | [CH]=CC=N + bromine atom, [Br] | 3.480 |
| N-H | [N]=CC=CBr + hydrogen atom, [H] | 3.966 |
| C-H | N=[C]C=CBr + hydrogen atom, [H] | 4.127 |
| C-H | N=C[C]=CBr + hydrogen atom, [H] | 4.613 |
| C-H | N=CC=[C]Br + hydrogen atom, [H] | 4.712 |